Conformers of CC(=O)N[C@]1(S)CCO[C@@H](C)[C@@H]1N, computed (gas phase, atoms numbered as in the SMILES, hydrogens last, machine-learned potential, ±0.1 kcal/mol):

| conformer | shape | ΔE (kcal/mol) |
| --- | --- | --- |
| 1 | C1-C2-N4-C5 173°; C2-N4-C5-S6 63°; N4-C5-S6-H18 -53°; C10-C12-N13-H28 72°; N4 on C5 equatorial; S6 on C5 axial; C11 on C10 axial; N13 on C12 axial; hydrogen bond N4-H···N13 2.10 Å | 0.00 |
| 2 | C1-C2-N4-C5 178°; C2-N4-C5-S6 -53°; N4-C5-S6-H18 52°; C10-C12-N13-H28 163°; hydrogen bond N13-H···O3 2.16 Å | 2.12 |
| 3 | C1-C2-N4-C5 170°; C2-N4-C5-S6 -60°; N4-C5-S6-H18 64°; C10-C12-N13-H28 -173°; N4 on C5 equatorial; S6 on C5 axial; C11 on C10 axial; N13 on C12 axial | 2.37 |
| 4 | C1-C2-N4-C5 -177°; C2-N4-C5-S6 61°; N4-C5-S6-H18 -56°; C10-C12-N13-H28 80°; hydrogen bond N4-H···N13 2.04 Å | 2.60 |